# Calculated bonds broken and formed (isolated molecules, 298.15 K, bond dissociation enthalpies in kJ/mol, ±2 kJ/mol)

Sc1csc(Cl)n1 + CCl → CSc1csc(Cl)n1 + Cl: ΔH -28.1 kJ/mol
  broken: S-H in Sc1csc(Cl)n1 335.4, C-Cl in CCl 349.7
  formed: S-C in CSc1csc(Cl)n1 282.1, H-Cl in Cl 431.1